## Calculated enthalpies of homolysis of O=S(=O)(CO)NCS (gas phase, 298.15 K, from a machine-learned potential, ±1.9 kJ/mol)

bond	radicals formed	enthalpy of homolysis (kJ/mol)
C-S	[CH2]NS(=O)(=O)CO + sulfanyl radical, [SH]	291
C-S	O=[S](=O)NCS + [CH2]O	300
N-S	O=[S](=O)CO + [NH]CS	307
C-N	[NH]S(=O)(=O)CO + [CH2]S	350
S-H	O=S(=O)(CO)NC[S] + hydrogen atom, [H]	370
C-H	O=S(=O)(CO)N[CH]S + hydrogen atom, [H]	392
C-H	O=S(=O)([CH]O)NCS + hydrogen atom, [H]	396
C-O	[CH2]S(=O)(=O)NCS + hydroxyl radical, [OH]	400
N-H	O=S(=O)(CO)[N]CS + hydrogen atom, [H]	425
O-H	[O]CS(=O)(=O)NCS + hydrogen atom, [H]	456